**Conformers, computed (isolated molecules, atoms numbered as in the SMILES, hydrogens last, from a machine-learned potential, ±0.4 kJ/mol)**

**OB(O)c1ccc(F)o1**

conformer: shape, ΔE (kJ/mol)
1: H10-O1-B2-O3 -180°; O1-B2-O3-H11 0°; O1-B2-C4-C5 -179°, 0.00
2: H10-O1-B2-O3 0°; O1-B2-O3-H11 -180°; O1-B2-C4-C5 -180°, 10.38
3: H10-O1-B2-O3 180°; O1-B2-O3-H11 -180°; O1-B2-C4-C5 -178°, 10.44

13
OB(O)c1ccc(F)o1 conformer 1, 0.00 kJ/mol
O -0.3910 2.3376 -1.1172
B -0.9694 1.1997 -0.6410
O -2.3181 1.0513 -0.6944
C -0.1340 0.0507 -0.0321
C -0.4220 -1.1709 0.4950
C 0.8077 -1.7827 0.8943
C 1.7464 -0.8664 0.5693
F 3.0501 -0.8747 0.7024
O 1.2472 0.2369 0.0186
H 0.5641 2.3316 -1.0340
H -2.7454 1.8125 -1.0919
H -1.4112 -1.5840 0.5849
H 0.9755 -2.7417 1.3461

13
OB(O)c1ccc(F)o1 conformer 2, 10.38 kJ/mol
O -1.8498 1.8404 0.4259
B -0.5396 1.5014 0.4905
O 0.3597 2.4134 0.9664
C -0.1054 0.0914 0.0220
C 1.0996 -0.5480 -0.0381
C 0.8836 -1.8562 -0.5702
C -0.4510 -1.8934 -0.7877
F -1.2205 -2.8386 -1.2661
O -1.0791 -0.7727 -0.4563
H -2.0015 2.7353 0.7365
H 1.2647 2.1037 0.9744
H 2.0482 -0.1364 0.2637
H 1.5911 -2.6403 -0.7611

13
OB(O)c1ccc(F)o1 conformer 3, 10.44 kJ/mol
O -2.1857 0.1668 1.6272
B -0.8806 0.4985 1.4681
O -0.3044 1.2105 2.4724
C -0.0942 0.0773 0.1948
C 1.1876 0.2164 -0.2475
C 1.2911 -0.4131 -1.5278
C 0.0461 -0.8859 -1.7555
F -0.4592 -1.5484 -2.7651
O -0.8103 -0.6253 -0.7717
H -2.5306 -0.3320 0.8855
H 0.6136 1.4260 2.3146
H 1.9843 0.7129 0.2798
H 2.1423 -0.5037 -2.1750

**OB(O)c1ccc(O)o1**

1: H10-O1-B2-O3 0°; O1-B2-O3-H11 180°; O1-B2-C4-C5 -1°; C6-C7-O8-H14 178°, 0.00
2: H10-O1-B2-O3 0°; O1-B2-O3-H11 180°; O1-B2-C4-C5 -1°; C6-C7-O8-H14 -1°, 1.61
3: H10-O1-B2-O3 -180°; O1-B2-O3-H11 0°; O1-B2-C4-C5 0°; C6-C7-O8-H14 -179°, 6.27

14
OB(O)c1ccc(O)o1 conformer 1, 0.00 kJ/mol
O -0.9639 2.6723 0.4326
B 0.0669 1.7861 0.4491
O 1.3087 2.2086 0.8296
C -0.2135 0.3295 0.0329
C -1.3185 -0.3566 -0.3678
C -0.9413 -1.7115 -0.6142
C 0.3868 -1.7535 -0.3415
O 1.2559 -2.7687 -0.3975
O 0.8648 -0.5625 0.0489
H -0.6840 3.5471 0.7083
H 1.9586 1.5051 0.8086
H -2.2997 0.0723 -0.4736
H -1.5490 -2.5330 -0.9436
H 2.1284 -2.4354 -0.1718

14
OB(O)c1ccc(O)o1 conformer 2, 1.61 kJ/mol
O 1.9920 -2.0101 0.7418
B 1.3953 -1.3023 -0.2544
O 1.7814 -1.5006 -1.5476
C 0.2922 -0.2922 0.1210
C -0.3010 0.0980 1.2817
C -1.2806 1.0879 0.9637
C -1.2057 1.2251 -0.3875
O -1.8457 1.9835 -1.2877
O -0.2862 0.4246 -0.9273
H 2.6597 -2.6073 0.3996
H 1.2920 -0.9521 -2.1632
H -0.0589 -0.2877 2.2564
H -1.9353 1.6200 1.6299
H -2.4992 2.5131 -0.8264

14
OB(O)c1ccc(O)o1 conformer 3, 6.27 kJ/mol
O 2.3387 0.2429 1.6270
B 1.2373 0.8257 1.0621
O 1.0114 2.1457 1.2888
C 0.2513 0.0328 0.1801
C 0.1897 -1.2663 -0.2348
C -0.9688 -1.4248 -1.0518
C -1.5354 -0.1908 -1.0740
O -2.6413 0.2487 -1.6808
O -0.8443 0.7016 -0.3569
H 2.4354 -0.6855 1.4187
H 1.6930 2.5272 1.8459
H 0.8975 -2.0393 0.0148
H -1.3304 -2.3045 -1.5489
H -2.7340 1.1867 -1.4902

**OCCc1ccc(-c2ccc(Cl)cc2)o1**

1: H16-O1-C2-C3 56°; O1-C2-C3-C4 -63°; C2-C3-C4-C5 102°; C6-C7-C8-C9 -178°, 0.00
2: H16-O1-C2-C3 55°; O1-C2-C3-C4 -70°; C2-C3-C4-C5 -116°; C6-C7-C8-C9 -172°, 1.09
3: H16-O1-C2-C3 -179°; O1-C2-C3-C4 179°; C2-C3-C4-C5 110°; C6-C7-C8-C9 177°, 5.00
4: H16-O1-C2-C3 68°; O1-C2-C3-C4 176°; C2-C3-C4-C5 110°; C6-C7-C8-C9 -1°, 6.19

**OCCc1ccc(-c2ccc(F)cc2)o1**

1: H16-O1-C2-C3 55°; O1-C2-C3-C4 -63°; C2-C3-C4-C5 103°; C6-C7-C8-C9 -179°, 0.00
2: H16-O1-C2-C3 55°; O1-C2-C3-C4 -69°; C2-C3-C4-C5 -117°; C6-C7-C8-C9 -167°, 1.08
3: H16-O1-C2-C3 179°; O1-C2-C3-C4 -180°; C2-C3-C4-C5 -108°; C6-C7-C8-C9 -178°, 5.20
4: H16-O1-C2-C3 -67°; O1-C2-C3-C4 -176°; C2-C3-C4-C5 -110°; C6-C7-C8-C9 -179°, 6.28

**OCCc1ccc([C@@H]2CO2)o1**

1: H12-O1-C2-C3 55°; O1-C2-C3-C4 -63°; C2-C3-C4-C5 101°; C6-C7-C8-C9 62°, 0.00
2: H12-O1-C2-C3 51°; O1-C2-C3-C4 -69°; C2-C3-C4-C5 -116°; C6-C7-C8-C9 62°, 1.42
3: H12-O1-C2-C3 -53°; O1-C2-C3-C4 70°; C2-C3-C4-C5 118°; C6-C7-C8-C9 61°, 1.67
4: H12-O1-C2-C3 -67°; O1-C2-C3-C4 -179°; C2-C3-C4-C5 111°; C6-C7-C8-C9 62°, 6.18
5: H12-O1-C2-C3 -172°; O1-C2-C3-C4 66°; C2-C3-C4-C5 -116°; C6-C7-C8-C9 60°, 7.04

**OCCc1ccc(Cc2ccccc2)o1**

1: H16-O1-C2-C3 52°; O1-C2-C3-C4 -63°; C2-C3-C4-C5 102°; C6-C7-C8-C9 -1°; C7-C8-C9-C10 87°, 0.00
2: H16-O1-C2-C3 -56°; O1-C2-C3-C4 70°; C2-C3-C4-C5 114°; C6-C7-C8-C9 -123°; C7-C8-C9-C10 54°, 0.40
3: H16-O1-C2-C3 52°; O1-C2-C3-C4 -70°; C2-C3-C4-C5 -120°; C6-C7-C8-C9 0°; C7-C8-C9-C10 -90°, 1.22
4: H16-O1-C2-C3 -56°; O1-C2-C3-C4 63°; C2-C3-C4-C5 -105°; C6-C7-C8-C9 107°; C7-C8-C9-C10 81°, 1.50
5: H16-O1-C2-C3 52°; O1-C2-C3-C4 -72°; C2-C3-C4-C5 -125°; C6-C7-C8-C9 -114°; C7-C8-C9-C10 70°, 2.91